Distorted molecules, calculated forces (eV/Å, ±0.009) and positions (Å). Atoms in the order of the SMILES, hydrogens last

O=C1OC[C@H](B(O)O)[C@@H]1c1ccc(Cl)cc1:

Energy above the relaxed shape: 0.522 eV

O1: force (-1.170, 1.540, -4.964); at (-2.168, 1.835, -2.015)
C2: force (1.442, -1.256, 4.954); at (-1.927, 1.408, -0.985)
O3: force (0.287, -1.165, 1.419); at (-2.057, 2.181, 0.142)
C4: force (0.842, 1.435, -2.133); at (-1.631, 1.359, 1.343)
C5: force (-1.332, -0.602, 1.035); at (-1.668, -0.066, 0.865)
B6: force (-0.256, -1.569, 0.486); at (-0.791, -1.094, 1.666)
O7: force (-0.391, -0.826, -0.045); at (0.332, -0.827, 2.385)
O8: force (-0.239, 1.180, -0.467); at (-1.225, -2.412, 1.683)
C9: force (-0.516, -0.213, -1.904); at (-1.335, 0.048, -0.586)
C10: force (-0.679, -1.624, -0.817); at (0.155, 0.009, -0.859)
C11: force (1.571, -0.016, 0.113); at (0.950, 1.121, -0.867)
C12: force (-1.726, -1.849, -0.010); at (2.348, 1.037, -1.031)
C13: force (0.430, 0.271, -0.131); at (2.881, -0.225, -1.223)
Cl14: force (0.254, -0.077, 0.037); at (4.584, -0.364, -1.467)
C15: force (-0.133, -0.980, -0.398); at (2.102, -1.369, -1.274)
C16: force (0.580, 0.538, 0.861); at (0.723, -1.254, -1.150)
H17: force (-0.395, 0.207, 0.757); at (-2.317, 1.595, 2.115)
H18: force (-0.570, -0.153, 0.225); at (-0.602, 1.716, 1.549)
H19: force (0.752, 0.096, -0.004); at (-2.735, -0.397, 0.934)
H20: force (0.523, 1.182, -0.048); at (0.645, 0.046, 2.262)
H21: force (0.374, -0.204, 0.265); at (-0.650, -2.984, 2.178)
H22: force (0.717, 0.556, 0.596); at (-1.872, -0.718, -1.208)
H23: force (-0.555, 1.208, 0.168); at (0.526, 2.068, -0.719)
H24: force (0.822, 1.411, 0.011); at (2.979, 1.861, -1.017)
H25: force (-0.317, 0.889, 0.153); at (2.566, -2.360, -1.453)
H26: force (-0.316, 0.020, -0.161); at (0.143, -2.162, -1.123)

Bond to hydrogen, length, relaxed length, force on H away from its neighbour:
C4–H17 1.059 1.086 0.854
C4–H18 1.108 1.093 -0.537
C5–H19 1.119 1.093 -0.746
O7–H20 0.936 0.958 1.284
O8–H21 0.950 0.960 0.487
C9–H22 1.123 1.088 -1.052
C11–H23 1.048 1.083 1.340
C12–H24 1.038 1.081 1.620
C15–H25 1.109 1.081 -0.952
C16–H26 1.078 1.083 0.149

O=C(O)C/C=N/OC(=O)CCCl:

Energy above the relaxed shape: 1.215 eV

O1: force (0.060, -0.004, -0.021); at (3.325, -1.943, -1.240)
C2: force (-0.145, -0.034, 0.046); at (2.426, -2.678, -1.549)
O3: force (0.084, -0.053, -0.071); at (2.561, -3.681, -2.435)
C4: force (0.199, -0.083, 0.070); at (1.024, -2.623, -1.002)
C5: force (0.392, -2.499, -1.927); at (0.827, -1.437, -0.122)
N6: force (1.811, -1.849, 0.034); at (-0.162, -0.678, -0.373)
O7: force (-5.167, 6.168, 0.717); at (0.024, 0.197, 0.620)
C8: force (0.932, -0.596, 0.353); at (-1.219, 1.238, 0.370)
O9: force (1.624, -0.546, 1.066); at (-2.036, 1.144, -0.496)
C10: force (0.226, -0.297, -0.042); at (-1.156, 2.325, 1.411)
C11: force (-0.060, 0.047, 0.003); at (-2.336, 3.261, 1.265)
Cl12: force (0.016, -0.054, -0.038); at (-2.248, 4.546, 2.500)
H13: force (-0.010, 0.006, 0.005); at (3.479, -3.663, -2.735)
H14: force (0.011, -0.012, 0.001); at (0.310, -2.607, -1.824)
H15: force (0.028, -0.052, -0.044); at (0.853, -3.548, -0.446)
H16: force (-0.063, -0.053, -0.112); at (1.514, -1.242, 0.696)
H17: force (0.031, -0.051, -0.020); at (-0.217, 2.866, 1.296)
H18: force (0.031, -0.049, -0.025); at (-1.138, 1.872, 2.401)
H19: force (0.007, 0.009, 0.000); at (-2.346, 3.744, 0.295)
H20: force (-0.006, 0.002, 0.004); at (-3.277, 2.740, 1.409)

Bond to hydrogen, length, relaxed length, force on H away from its neighbour:
O3–H13 0.966 0.966 -0.011
C4–H14 1.089 1.089 -0.008
C4–H15 1.093 1.093 0.017
C5–H16 1.086 1.086 -0.134
C10–H17 1.090 1.090 0.004
C10–H18 1.089 1.089 -0.002
C11–H19 1.084 1.084 0.004
C11–H20 1.085 1.085 0.005

CC#C[C@H]1CC[C@@H](C2CC2)C1:

Energy above the relaxed shape: 0.436 eV

C1: force (-0.713, 0.101, 2.170); at (-3.720, 3.302, 0.957)
C2: force (-0.700, 0.768, -0.048); at (-2.817, 2.195, 0.851)
C3: force (1.958, -2.523, -0.383); at (-2.083, 1.263, 0.768)
C4: force (-0.917, 1.314, 2.081); at (-1.143, 0.096, 0.618)
C5: force (-1.257, -0.027, -1.168); at (-1.505, -0.871, -0.459)
C6: force (0.677, -0.488, -0.379); at (-0.214, -1.548, -0.861)
C7: force (-0.783, 2.847, -1.225); at (0.923, -0.919, -0.068)
C8: force (-0.380, -0.673, 0.849); at (2.237, -0.785, -0.783)
C9: force (0.168, -0.260, 0.799); at (3.492, -0.640, 0.002)
C10: force (0.505, 1.112, -1.691); at (3.203, -1.937, -0.683)
C11: force (1.770, -0.302, 0.290); at (0.273, 0.482, 0.304)
H12: force (0.463, -0.003, -0.853); at (-4.395, 3.171, 1.846)
H13: force (-0.724, 0.054, -1.101); at (-4.318, 3.444, 0.104)
H14: force (0.437, 0.611, -0.015); at (-3.195, 4.213, 1.156)
H15: force (-0.037, 0.227, -0.483); at (-1.129, -0.428, 1.601)
H16: force (-0.049, -0.185, 0.120); at (-1.880, -0.282, -1.306)
H17: force (0.350, 0.210, -0.011); at (-2.315, -1.561, -0.179)
H18: force (0.013, -0.861, 0.177); at (-0.259, -2.602, -0.706)
H19: force (-0.154, 0.151, -0.385); at (0.011, -1.427, -1.912)
H20: force (0.341, -1.099, 1.848); at (1.069, -1.423, 0.825)
H21: force (-0.034, 0.349, -0.888); at (2.196, -0.250, -1.693)
H22: force (0.330, 0.426, -0.325); at (4.294, -0.062, -0.388)
H23: force (-0.188, -0.023, -0.113); at (3.450, -0.621, 1.085)
H24: force (-0.529, -1.281, 1.044); at (2.920, -2.766, -0.131)
H25: force (0.053, 0.051, 0.219); at (3.760, -2.175, -1.583)
H26: force (-0.491, -0.352, -0.239); at (0.831, 0.985, 1.120)
H27: force (-0.107, -0.142, -0.289); at (0.323, 1.177, -0.534)

Bond to hydrogen, length, relaxed length, force on H away from its neighbour:
C1–H12 1.124 1.089 -0.952
C1–H13 1.051 1.089 1.312
C1–H14 1.070 1.088 0.732
C4–H15 1.114 1.094 -0.533
C5–H16 1.098 1.090 -0.175
C5–H17 1.100 1.088 -0.392
C6–H18 1.066 1.089 0.876
C6–H19 1.082 1.092 0.359
C7–H20 1.036 1.096 2.176
C8–H21 1.056 1.084 0.943
C9–H22 1.063 1.078 0.600
C9–H23 1.084 1.080 -0.106
C10–H24 1.035 1.080 1.727
C10–H25 1.085 1.078 -0.166
C11–H26 1.109 1.089 -0.582
C11–H27 1.090 1.094 0.127

Cc1ccc(/C=C/C=C\[SiH3])cc1:

Energy above the relaxed shape: 0.611 eV

C1: force (1.333, -2.650, 0.846); at (1.637, 3.100, 3.255)
C2: force (2.581, 1.859, 3.863); at (1.349, 1.928, 2.266)
C3: force (-2.764, 0.413, -3.043); at (0.302, 2.056, 1.463)
C4: force (-0.918, -0.466, -0.698); at (0.028, 1.048, 0.540)
C5: force (-1.091, -0.271, -1.510); at (0.787, -0.133, 0.519)
C6: force (-1.608, 2.653, -0.052); at (0.522, -1.288, -0.423)
C7: force (0.693, 1.463, 1.995); at (-0.501, -1.376, -1.337)
C8: force (0.476, -1.679, -1.167); at (-0.681, -2.513, -2.140)
C9: force (0.315, 0.715, 0.817); at (-1.688, -2.680, -3.034)
Si10: force (-0.359, -0.555, 0.021); at (-3.079, -1.505, -3.354)
C11: force (0.933, -1.414, 0.545); at (1.853, -0.201, 1.387)
C12: force (-1.321, 0.200, -1.396); at (2.143, 0.788, 2.299)
H13: force (-0.097, 0.177, -0.082); at (0.870, 3.125, 4.027)
H14: force (-1.301, 0.373, -0.823); at (2.625, 2.906, 3.801)
H15: force (0.009, 1.166, -0.543); at (1.695, 4.016, 2.742)
H16: force (0.678, -0.743, 0.380); at (-0.325, 2.974, 1.397)
H17: force (0.618, -0.027, 0.635); at (-0.809, 1.161, -0.180)
H18: force (0.978, -1.442, 0.000); at (1.254, -2.025, -0.371)
H19: force (0.531, -0.446, 0.100); at (-1.253, -0.569, -1.407)
H20: force (-0.846, 0.700, -0.096); at (0.111, -3.304, -2.044)
H21: force (-0.009, -0.992, -0.602); at (-1.691, -3.586, -3.574)
H22: force (0.009, 0.007, -0.156); at (-3.628, -1.774, -4.690)
H23: force (0.034, 0.028, 0.059); at (-4.189, -1.706, -2.397)
H24: force (0.187, 0.638, 0.032); at (-2.654, -0.129, -3.277)
H25: force (-0.129, 0.217, -0.062); at (2.460, -1.110, 1.396)
H26: force (1.072, 0.079, 0.939); at (2.941, 0.663, 2.960)

Bond to hydrogen, length, relaxed length, force on H away from its neighbour:
C1–H13 1.089 1.091 0.014
C1–H14 1.145 1.087 -1.578
C1–H15 1.051 1.090 1.281
C3–H16 1.114 1.083 -1.017
C4–H17 1.110 1.081 -0.881
C6–H18 1.040 1.085 1.710
C7–H19 1.105 1.084 -0.693
C8–H20 1.123 1.086 -1.097
C9–H21 1.055 1.085 1.160
Si10–H22 1.469 1.475 0.137
Si10–H23 1.479 1.477 0.009
Si10–H24 1.442 1.478 0.666
C11–H25 1.093 1.083 -0.253
C12–H26 1.044 1.083 1.405

CC#CC[SiH2]C(C)(C)C:

Energy above the relaxed shape: 1.669 eV

C1: force (-4.561, -1.966, 0.472); at (-3.638, 1.519, 0.428)
C2: force (4.297, 1.213, -0.266); at (-2.261, 1.684, 0.406)
C3: force (-5.635, -1.190, -0.070); at (-1.061, 1.965, 0.385)
C4: force (5.750, 3.928, -0.981); at (0.294, 2.046, 0.358)
Si5: force (-1.345, -1.441, 0.110); at (1.265, 0.561, 0.920)
C6: force (1.089, 1.865, -1.000); at (0.995, -0.988, -0.200)
C7: force (-1.270, -1.880, -2.112); at (1.973, -2.023, 0.321)
C8: force (2.173, -1.724, 1.370); at (1.382, -0.557, -1.684)
C9: force (-1.237, 4.548, 3.030); at (-0.413, -1.535, -0.191)
H10: force (0.732, 1.934, 0.069); at (-3.965, 0.408, 0.222)
H11: force (0.945, -0.622, 0.659); at (-4.254, 2.166, -0.266)
H12: force (0.471, 0.143, -0.939); at (-4.062, 1.664, 1.464)
H13: force (-0.837, -2.360, -1.506); at (0.680, 3.019, 1.026)
H14: force (-1.179, -0.716, 2.455); at (0.747, 2.341, -0.747)
H15: force (1.040, 0.364, -0.103); at (2.662, 0.842, 0.944)
H16: force (0.008, 0.187, -0.227); at (0.866, 0.165, 2.309)
H17: force (0.289, 1.041, 1.224); at (1.838, -2.945, -0.367)
H18: force (0.002, -0.371, 0.707); at (1.714, -2.289, 1.322)
H19: force (1.012, 0.508, 0.053); at (2.995, -1.759, 0.243)
H20: force (-0.571, 0.019, 0.663); at (2.436, -0.215, -1.820)
H21: force (-0.333, -0.733, -0.055); at (1.367, -1.396, -2.364)
H22: force (-1.638, 1.756, -0.564); at (0.786, 0.156, -2.126)
H23: force (0.299, 0.097, -1.173); at (-0.738, -1.788, 0.863)
H24: force (0.843, -1.219, 0.544); at (-1.126, -0.712, -0.558)
H25: force (-0.346, -3.376, -2.362); at (-0.508, -2.316, -0.802)

Bond to hydrogen, length, relaxed length, force on H away from its neighbour:
C1–H10 1.176 1.090 -2.042
C1–H11 1.131 1.087 -1.275
C1–H12 1.129 1.089 -1.020
C4–H13 1.242 1.093 -2.920
C4–H14 1.230 1.092 -2.811
Si5–H15 1.425 1.483 1.089
Si5–H16 1.498 1.479 -0.262
C7–H17 1.158 1.094 -1.589
C7–H18 1.068 1.091 0.755
C7–H19 1.058 1.091 1.100
C8–H20 1.116 1.092 -0.614
C8–H21 1.080 1.093 0.609
C8–H22 1.029 1.091 2.408
C9–H23 1.132 1.091 -1.200
C9–H24 1.149 1.089 -1.570
C9–H25 0.996 1.094 4.129

CC(C)(C)[C@H](O)/C=C\CN:

Energy above the relaxed shape: 10.102 eV

C1: force (-2.334, 10.149, -4.951); at (0.364, -2.159, 0.046)
C2: force (7.746, -0.342, 2.742); at (0.479, -0.913, 1.008)
C3: force (-1.346, 13.644, -3.723); at (0.116, -1.407, 2.509)
C4: force (-7.644, 17.867, -9.957); at (2.191, -0.890, 1.326)
C5: force (-7.481, -6.241, 6.936); at (0.119, 0.783, 0.551)
O6: force (5.670, -4.137, 3.842); at (-1.444, 0.406, 0.457)
C7: force (0.014, 1.206, -8.151); at (0.673, 1.247, -0.556)
C8: force (-3.603, -0.307, 4.687); at (0.234, 1.340, -1.903)
C9: force (6.692, -6.910, -0.348); at (-1.390, 1.216, -2.300)
N10: force (1.352, 2.075, 1.313); at (-2.214, 2.096, -1.669)
H11: force (-0.555, -1.231, 2.880); at (0.768, -1.796, -1.069)
H12: force (2.098, -5.186, 2.209); at (0.731, -2.983, 0.370)
H13: force (-1.635, -1.830, -0.598); at (-0.672, -1.960, -0.069)
H14: force (4.549, -10.099, 2.791); at (0.477, -2.181, 2.773)
H15: force (-0.500, -1.549, -1.376); at (0.423, -0.557, 3.259)
H16: force (-5.112, -0.544, 0.759); at (-0.856, -1.327, 2.380)
H17: force (7.283, -13.251, 5.908); at (2.606, -1.580, 1.610)
H18: force (-0.406, -2.467, -0.359); at (2.443, 0.153, 1.833)
H19: force (-1.326, -1.014, 3.038); at (2.728, -0.615, 0.163)
H20: force (0.561, -1.118, -1.252); at (0.140, 1.443, 1.486)
H21: force (-3.138, 5.064, -3.491); at (-1.906, 0.989, 0.010)
H22: force (2.706, 0.918, -0.077); at (1.651, 1.470, -0.355)
H23: force (1.664, 1.002, -2.027); at (0.857, 1.886, -2.494)
H24: force (-0.348, 1.072, 0.272); at (-1.389, 1.023, -3.395)
H25: force (-0.413, 2.517, -0.500); at (-1.513, 0.074, -1.931)
H26: force (-1.119, 0.046, 0.198); at (-1.866, 3.014, -1.950)
H27: force (-3.374, 0.666, -0.761); at (-3.031, 1.810, -2.078)

Bond to hydrogen, length, relaxed length, force on H away from its neighbour:
C1–H11 1.240 1.092 -3.130
C1–H12 0.958 1.092 6.009
C1–H13 1.061 1.088 1.318
C3–H14 0.894 1.091 11.406
C3–H15 1.174 1.092 -2.131
C3–H16 0.984 1.089 4.907
C4–H17 0.854 1.091 16.214
C4–H18 1.187 1.092 -2.408
C4–H19 1.310 1.091 -3.453
C5–H20 1.145 1.102 -1.657
O6–H21 0.868 0.973 6.871
C7–H22 1.023 1.085 2.772
C8–H23 1.018 1.084 2.734
C9–H24 1.112 1.091 -0.454
C9–H25 1.206 1.089 -2.493
N10–H26 1.021 1.012 -0.394
N10–H27 0.957 1.013 3.005